**Vibrations, computed (isolated molecules, harmonic)**

CSC/C=C\C(=O)CCN, C7H13NOS

Harmonic vibrations (cm^-1): 22, 47, 75, 92, 125, 168, 177, 209, 236, 293, 325, 333, 390, 404, 504, 587, 678, 687, 742, 797, 826, 859, 888, 900, 936, 984, 994, 1015, 1036, 1056, 1090, 1116, 1189, 1202, 1254, 1257, 1285, 1359, 1376, 1395, 1407, 1445, 1448, 1467, 1471, 1491, 1494, 1658, 1666, 1740, 3014, 3046, 3050, 3062, 3073, 3107, 3136, 3148, 3153, 3165, 3174, 3507, 3597
Zero-point energy: 122.1 kcal/mol
Entropy at 298.15 K (vibrations below 60 cm^-1 counted as 60): 460.1 J/(mol K)
Rotational constants (GHz): 2.285, 0.531, 0.468

CSC/C=C/C(=O)CCc1ccccc1, C13H16OS

Harmonic vibrations (cm^-1): 15, 36, 40, 56, 81, 93, 119, 129, 166, 196, 211, 272, 318, 331, 355, 404, 410, 424, 495, 558, 599, 628, 671, 712, 719, 755, 764, 779, 829, 854, 862, 904, 925, 961, 978, 983, 989, 997, 1006, 1010, 1016, 1019, 1050, 1076, 1099, 1130, 1172, 1192, 1200, 1212, 1213, 1238, 1246, 1311, 1331, 1344, 1356, 1356, 1369, 1383, 1466, 1472, 1480, 1486, 1489, 1496, 1533, 1631, 1653, 1672, 1744, 3041, 3048, 3054, 3059, 3099, 3115, 3116, 3132, 3147, 3163, 3164, 3173, 3177, 3185, 3194, 3205
Zero-point energy: 161.8 kcal/mol
Entropy at 298.15 K (vibrations below 60 cm^-1 counted as 60): 531.2 J/(mol K)
Rotational constants (GHz): 0.644, 0.424, 0.298